**Computed isomers of C4H8O3S (isolated molecules, 298.15 K, from a machine-learned potential, ±1.5 kJ/mol)**

{"isomer": "C[S@](=O)CCOC=O", "relative_enthalpy_kj_per_mol": 87.0}
{"isomer": "C[C@H](O)C(=O)OCS", "relative_enthalpy_kj_per_mol": 0.0}
{"isomer": "COC(=O)C[S@](C)=O", "relative_enthalpy_kj_per_mol": 76.1}
{"isomer": "C=CS(=O)(=O)CCO", "relative_enthalpy_kj_per_mol": 127.2}
{"isomer": "O=C(CS)OCCO", "relative_enthalpy_kj_per_mol": 19.7}